# Bond strengths, computed (gas phase, 298.15 K, from a machine-learned potential, ±0.02 eV)

## CC(C)(C)CC(C)(C)CO

bond	radicals formed	bond dissociation enthalpy (eV)
C-C	[CH3] + C[C](C)CC(C)(C)CO	3.564
C-C	C[C](C)C + [CH2]C(C)(C)CO	3.491
C-C	[CH2]C(C)(C)C + C[C](C)CO	3.532
C-C	C[C](CO)CC(C)(C)C + [CH3]	3.562
C-C	C[C](C)CC(C)(C)C + [CH2]O	3.413
C-O	[CH2]C(C)(C)CC(C)(C)C + [OH]	4.074
C-H	[CH2]C(C)(C)CC(C)(C)CO + [H]	4.401
C-H	CC(C)(C)[CH]C(C)(C)CO + [H]	4.210
C-H	[CH2]C(C)(CO)CC(C)(C)C + [H]	4.368
C-H	CC(C)(C)CC(C)(C)[CH]O + [H]	4.114
O-H	CC(C)(C)CC(C)(C)C[O] + [H]	4.515

## CC(C)(C)CC(C)(C)Cl

bond	radicals formed	bond dissociation enthalpy (eV)
C-C	[CH3] + C[C](C)CC(C)(C)Cl	3.560
C-C	C[C](C)C + [CH2]C(C)(C)Cl	3.507
C-C	[CH2]C(C)(C)C + C[C](C)Cl	3.556
C-C	C[C](Cl)CC(C)(C)C + [CH3]	3.578
C-Cl	C[C](C)CC(C)(C)C + [Cl]	3.485
C-H	[CH2]C(C)(C)CC(C)(C)Cl + [H]	4.369
C-H	CC(C)(C)[CH]C(C)(C)Cl + [H]	4.198
C-H	[CH2]C(C)(Cl)CC(C)(C)C + [H]	4.359

## CC(C)(C)CC(C)(C)F

bond	radicals formed	bond dissociation enthalpy (eV)
C-C	[CH3] + C[C](C)CC(C)(C)F	3.605
C-C	C[C](C)C + [CH2]C(C)(C)F	3.628
C-C	[CH2]C(C)(C)C + C[C](C)F	3.730
C-C	C[C](F)CC(C)(C)C + [CH3]	3.773
C-F	C[C](C)CC(C)(C)C + [F]	4.885
C-H	[CH2]C(C)(C)CC(C)(C)F + [H]	4.365
C-H	CC(C)(C)[CH]C(C)(C)F + [H]	4.289
C-H	[CH2]C(C)(F)CC(C)(C)C + [H]	4.429